**Conformers (calculated, isolated molecules, atoms numbered as in the SMILES, hydrogens last, ±0.1 kcal/mol)**

O=[N+]([O-])c1ccc(/C=C/C=N/c2ccco2)cc1:

conformer: shape | energy above the lowest (kcal/mol)
1: O1-N2-C4-C5 0°; C6-C7-C8-C9 178°; C8-C9-C10-N11 180°; C10-N11-C12-C13 180° | 0.00
2: O1-N2-C4-C5 -180°; C6-C7-C8-C9 -6°; C8-C9-C10-N11 1°; C10-N11-C12-C13 -180° | 2.46

O=[N+]([O-])c1ccc(/C=C/C=N\c2ccco2)cc1:

1: O1-N2-C4-C5 0°; C6-C7-C8-C9 -3°; C8-C9-C10-N11 179°; C10-N11-C12-C13 179° | 0.00
2: O1-N2-C4-C5 0°; C6-C7-C8-C9 -171°; C8-C9-C10-N11 -28°; C10-N11-C12-C13 143° | 6.33

O=[N+]([O-])c1ccc(/C=C\C=N/c2ccco2)cc1:

1: O1-N2-C4-C5 1°; C6-C7-C8-C9 -144°; C8-C9-C10-N11 -169°; C10-N11-C12-C13 -176° | 0.00
2: O1-N2-C4-C5 0°; C6-C7-C8-C9 -24°; C8-C9-C10-N11 -45°; C10-N11-C12-C13 161° | 2.65